## Calculated reaction thermochemistry (gas phase, 298.15 K, machine-learned potential, ±0.03 eV)

reaction: type; reaction enthalpy (eV); Gibbs energy of reaction (eV); log10 K
OB(O)c1nn[nH]c1Cl + hydrogen chloride, Cl = OB(O)c1c[nH]nn1 + chlorine, ClCl: reverse of the chlorination of the aromatic ring; 0.765; 0.752; -12.7